Heats of reaction (calculated, gas phase, 298.15 K, ±0.03 eV):

reaction                                                                                                                    type                                                            heat of reaction (eV)  Gibbs energy of reaction (eV)
acetic acid, CC(=O)O + NCC1CCCCC1O ⇌ CC(=O)OC1CCCCC1CN + water, O                                                           reverse of the hydrolysis of the C(=O)-O bond                   -0.028                 0.009
CC(=O)OC1CCCCC1C + methylamine, CN ⇌ CC(=O)OC1CCCCC1CN + methane, C                                                         reverse of the exchange of groups with methane                  -0.162                 -0.068
CCCNC(Cl)S(C)(=O)=O + hydrogen chloride, Cl ⇌ CCCNCS(C)(=O)=O + chlorine, ClCl                                              reverse of the chlorination of a saturated carbon               1.290                  1.264
ethane, CC + CCNCS(C)(=O)=O ⇌ CCCNCS(C)(=O)=O + methane, C                                                                  reverse of the exchange of groups with methane                  -0.105                 -0.059
O=C(C[N+](=O)[O-])c1ccc([N+](=O)[O-])c(Cl)c1 + water, O ⇌ O=C(C[N+](=O)[O-])c1cccc(Cl)c1 + nitric acid, O[N+](=O)[O-]       reverse of the nitration of the aromatic ring with nitric acid  0.923                  0.857
CN=C(C[N+](=O)[O-])c1cccc(Cl)c1 + water, O ⇌ O=C(C[N+](=O)[O-])c1cccc(Cl)c1 + methylamine, CN                               reverse of the imine formation with methylamine                 0.111                  0.051
CNc1cc(C(=O)OC2CCCC2)nc2nc(N(C)CCl)ccc12 + hydrogen chloride, Cl ⇌ CNc1cc(C(=O)OC2CCCC2)nc2nc(N(C)C)ccc12 + chlorine, ClCl  reverse of the chlorination of a saturated carbon               1.400                  1.325
CNc1cc(C(=O)O)nc2nc(N(C)C)ccc12 + hydroxycyclopentane, OC1CCCC1 ⇌ CNc1cc(C(=O)OC2CCCC2)nc2nc(N(C)C)ccc12 + water, O         reverse of the hydrolysis of the C(=O)-O bond                   0.034                  0.136
O=C(CCl)Oc1c[nH]c2cc(CO)ccc12 + hydrogen chloride, Cl ⇌ CC(=O)Oc1c[nH]c2cc(CO)ccc12 + chlorine, ClCl                        reverse of the chlorination of a saturated carbon               0.986                  0.945
CC(=O)Oc1c[nH]c2cc(C(O)Cl)ccc12 + hydrogen chloride, Cl ⇌ CC(=O)Oc1c[nH]c2cc(CO)ccc12 + chlorine, ClCl                      reverse of the chlorination of a saturated carbon               1.448                  1.406
CNC(=O)C(CBr)[Si](C)(C)C + water, O ⇌ C[Si](C)(C)C(CBr)C(=O)O + methylamine, CN                                             reverse of the condensation of the acid with methylamine        0.319                  0.288
C[Si](C)(CCl)C(CBr)C(=O)O + hydrogen chloride, Cl ⇌ C[Si](C)(C)C(CBr)C(=O)O + chlorine, ClCl                                reverse of the chlorination of a saturated carbon               1.078                  1.055
CC(O)CC1C(=O)NC(=O)C1C(C)C ⇌ CC(=O)CC1C(=O)NC(=O)C1C(C)C + hydrogen, [H][H]                                                 reverse of the hydrogenation of the C=O bond                    0.576                  0.154
COC(C)(O)CC1C(=O)NC(=O)C1C(C)C ⇌ CC(=O)CC1C(=O)NC(=O)C1C(C)C + methanol, CO                                                 reverse of the addition of methanol to the carbonyl group       0.429                  -0.189
NC(=O)c1cc(Cl)c(Cl)s1 + hydrogen chloride, Cl ⇌ NC(=O)c1ccc(Cl)s1 + chlorine, ClCl                                          reverse of the chlorination of the aromatic ring                1.155                  1.134
ammonia, N + O=C(O)c1ccc(Cl)s1 ⇌ NC(=O)c1ccc(Cl)s1 + water, O                                                               reverse of the hydrolysis of the C(=O)-N bond                   -0.020                 -0.036
Nc1cc(Br)nc(C(=O)OCCl)n1 + hydrogen chloride, Cl ⇌ COC(=O)c1nc(N)cc(Br)n1 + chlorine, ClCl                                  reverse of the chlorination of a saturated carbon               1.209                  1.176
methanol, CO + Nc1cc(Br)nc(C(=O)O)n1 ⇌ COC(=O)c1nc(N)cc(Br)n1 + water, O                                                    reverse of the hydrolysis of the C(=O)-O bond                   -0.100                 -0.048
CC(C)(C)c1nc(O)nc([N+](=O)[O-])c1[N+](=O)[O-] + water, O ⇌ CC(C)(C)c1cc([N+](=O)[O-])nc(O)n1 + nitric acid, O[N+](=O)[O-]   reverse of the nitration of the aromatic ring with nitric acid  0.592                  0.521
ethane, CC + CC(C)c1cc([N+](=O)[O-])nc(O)n1 ⇌ CC(C)(C)c1cc([N+](=O)[O-])nc(O)n1 + methane, C                                reverse of the exchange of groups with methane                  -0.199                 -0.127